**Computed proton affinities (gas phase, 298.15 K, ±0.02 eV)**

CC(C)(C)c1c[nH]c(F)n1

| ion formed | atom | proton affinity (eV) |
| --- | --- | --- |
| CC(C)(C)c1c[nH]c(F)[nH+]1 | N | 9.603 |

CC(O)c1ccncc1

| ion formed | atom | proton affinity (eV) |
| --- | --- | --- |
| CC(O)c1cc[nH+]cc1 | N | 9.864 |
| CC([OH2+])c1ccncc1 | O | 8.079 |

NCC1CCC([N+](=O)[O-])C(c2ccccc2)C1

| ion formed | atom | proton affinity (eV) |
| --- | --- | --- |
| [NH3+]CC1CCC([N+](=O)[O-])C(c2ccccc2)C1 | N | 9.521 |

CC(=O)OCOC=C[Si](C)(C)C

| ion formed | atom | proton affinity (eV) |
| --- | --- | --- |
| CC(=[OH+])OCOC=C[Si](C)(C)C | O | 8.756 |
| CC(=O)OC[OH+]C=C[Si](C)(C)C | O | 8.425 |
| CC(=O)[OH+]COC=C[Si](C)(C)C | O | 7.940 |

O=C(O)c1nnn[nH]1

| ion formed | atom | proton affinity (eV) |
| --- | --- | --- |
| O=C(O)c1[nH]nn[nH+]1 | N | 8.572 |
| O=C(O)c1n[nH+]n[nH]1 | N | 8.538 |
| O=C(O)c1nn[nH+][nH]1 | N | 7.859 |
| OC(=[OH+])c1nnn[nH]1 | O | 7.700 |
| O=C([OH2+])c1nnn[nH]1 | O | 6.904 |